**Computed conformers (gas phase, atoms numbered as in the SMILES, hydrogens last, machine-learned potential, ±0.004 eV)**

CC(C)(CC=O)c1nc(/C=N\O)c(N)c(NN)n1:

conformer  shape                                                                                                                              relative energy (eV)
1          C1-C2-C4-C5 173°; C2-C4-C5-O6 -6°; C1-C2-C7-N8 99°; N8-C9-C10-N11 2°; C10-N11-O12-H29 -1°; hydrogen bond O12-H···N8 1.71 Å         0.000
2          C1-C2-C4-C5 -175°; C2-C4-C5-O6 0°; C1-C2-C7-N8 85°; N8-C9-C10-N11 137°; C10-N11-O12-H29 -175°; hydrogen bond N14-H···O12 1.97 Å    0.026
3          C1-C2-C4-C5 61°; C2-C4-C5-O6 -134°; C1-C2-C7-N8 8°; N8-C9-C10-N11 -137°; C10-N11-O12-H29 174°; hydrogen bond N14-H···O12 2.04 Å    0.063
4          C1-C2-C4-C5 -67°; C2-C4-C5-O6 -120°; C1-C2-C7-N8 8°; N8-C9-C10-N11 137°; C10-N11-O12-H29 -175°; hydrogen bond N14-H···O12 1.97 Å   0.085
5          C1-C2-C4-C5 57°; C2-C4-C5-O6 104°; C1-C2-C7-N8 -174°; N8-C9-C10-N11 137°; C10-N11-O12-H29 -175°; hydrogen bond N14-H···O12 1.98 Å  0.130

O=C(O)Nc1n[nH]cc1CSc1nc2ccccc2[nH]1:

conformer  shape                                                                                                                                                         relative energy (eV)
1          O1-C2-O3-H21 174°; O1-C2-N4-C5 -173°; C2-N4-C5-N6 1°; C8-C9-C10-S11 84°; C9-C10-S11-C12 86°; hydrogen bond O3-H···N6 1.79 Å; hydrogen bond N4-H···N13 1.89 Å  0.000
2          O1-C2-O3-H21 0°; O1-C2-N4-C5 -12°; C2-N4-C5-N6 -139°; C8-C9-C10-S11 83°; C9-C10-S11-C12 -83°                                                                  0.135
3          O1-C2-O3-H21 -1°; O1-C2-N4-C5 -5°; C2-N4-C5-N6 -38°; C8-C9-C10-S11 -77°; C9-C10-S11-C12 -81°; hydrogen bond N4-H···N13 1.92 Å                                 0.151
4          O1-C2-O3-H21 177°; O1-C2-N4-C5 -178°; C2-N4-C5-N6 4°; C8-C9-C10-S11 105°; C9-C10-S11-C12 -70°; hydrogen bond O3-H···N6 1.77 Å                                 0.166
5          O1-C2-O3-H21 -177°; O1-C2-N4-C5 176°; C2-N4-C5-N6 -1°; C8-C9-C10-S11 -103°; C9-C10-S11-C12 72°; hydrogen bond O3-H···N6 1.77 Å                                0.167

O=C1C[C@@H](Cc2ccccc2)CCN1C1CC1:

conformer  shape                                                      relative energy (eV)
1          C3-C4-C5-C6 -175°; C4-C5-C6-C7 74°; C13-N14-C15-C16 67°    0.000
2          C3-C4-C5-C6 -62°; C4-C5-C6-C7 102°; C13-N14-C15-C16 67°    0.019
3          C3-C4-C5-C6 62°; C4-C5-C6-C7 89°; C13-N14-C15-C16 66°      0.030
4          C3-C4-C5-C6 -173°; C4-C5-C6-C7 77°; C13-N14-C15-C16 -127°  0.036

CSc1nc(NC(C)=O)cc(C(C)(C)C)n1:

conformer  shape                                                                         relative energy (eV)
1          C1-S2-C3-N4 -1°; N4-C5-N6-C7 -180°; C5-N6-C7-C8 -179°; C10-C11-C12-C13 0°     0.000
2          C1-S2-C3-N4 -180°; N4-C5-N6-C7 180°; C5-N6-C7-C8 178°; C10-C11-C12-C13 -180°  0.015
3          C1-S2-C3-N4 0°; N4-C5-N6-C7 180°; C5-N6-C7-C8 -178°; C10-C11-C12-C13 -179°    0.033
4          C1-S2-C3-N4 179°; N4-C5-N6-C7 -1°; C5-N6-C7-C8 0°; C10-C11-C12-C13 118°       0.100
5          C1-S2-C3-N4 -180°; N4-C5-N6-C7 0°; C5-N6-C7-C8 0°; C10-C11-C12-C13 180°       0.158

CC[C@@H]1CCc2cnnnc2C1:

conformer  shape              relative energy (eV)
1          C1-C2-C3-C4 -177°  0.000
2          C1-C2-C3-C4 -66°   0.007
3          C1-C2-C3-C4 -58°   0.029
4          C1-C2-C3-C4 83°    0.154

CC(=O)O[C@@H](O)COC(F)(F)F:

conformer  shape                                                                                                                       relative energy (eV)
1          C1-C2-O4-C5 177°; C2-O4-C5-O6 68°; O4-C5-O6-H17 -71°; O4-C5-C7-O8 67°; C5-C7-O8-C9 -178°; hydrogen bond O6-H···O3 2.18 Å    0.000
2          C1-C2-O4-C5 -180°; C2-O4-C5-O6 67°; O4-C5-O6-H17 -76°; O4-C5-C7-O8 168°; C5-C7-O8-C9 176°; hydrogen bond O6-H···O3 2.21 Å   0.030
3          C1-C2-O4-C5 -179°; C2-O4-C5-O6 67°; O4-C5-O6-H17 -76°; O4-C5-C7-O8 172°; C5-C7-O8-C9 -102°; hydrogen bond O6-H···O3 2.22 Å  0.047
4          C1-C2-O4-C5 180°; C2-O4-C5-O6 66°; O4-C5-O6-H17 -70°; O4-C5-C7-O8 -61°; C5-C7-O8-C9 -175°; hydrogen bond O6-H···O3 2.15 Å   0.072
5          C1-C2-O4-C5 176°; C2-O4-C5-O6 69°; O4-C5-O6-H17 -69°; O4-C5-C7-O8 83°; C5-C7-O8-C9 -77°; hydrogen bond O6-H···O3 2.17 Å     0.075